Conformers (calculated, isolated molecules, atoms numbered as in the SMILES, hydrogens last, from a machine-learned potential, ±0.4 kJ/mol)

CCOc1nc(N(C)[C@H]2C[C@H]3CCNC[C@H]3C2)c(S)s1

conformer: shape, relative energy (kJ/mol)
1: C1-C2-O3-C4 180°; C2-O3-C4-N5 -1°; N5-C6-N7-C8 -78°; C6-N7-C9-C10 55°; C6-C18-S19-H43 6°; C10 on C11 equatorial; C17 on C16 axial, 0.0
2: C1-C2-O3-C4 -180°; C2-O3-C4-N5 0°; N5-C6-N7-C8 103°; C6-N7-C9-C10 -174°; C6-C18-S19-H43 -86°; C10 on C11 axial; C17 on C16 equatorial, 4.1
3: C1-C2-O3-C4 80°; C2-O3-C4-N5 2°; N5-C6-N7-C8 149°; C6-N7-C9-C10 90°; C6-C18-S19-H43 107°; C10 on C11 axial; C17 on C16 equatorial, 8.7
4: C1-C2-O3-C4 178°; C2-O3-C4-N5 0°; N5-C6-N7-C8 68°; C6-N7-C9-C10 -169°; C6-C18-S19-H43 -1°, 18.1
5: C1-C2-O3-C4 180°; C2-O3-C4-N5 1°; N5-C6-N7-C8 58°; C6-N7-C9-C10 -49°; C6-C18-S19-H43 3°, 23.9

CS[C@@H]1C[C@H]1c1ccncc1

1: C1-S2-C3-C4 144°; C4-C5-C6-C7 133°, 0.0
2: C1-S2-C3-C4 -76°; C4-C5-C6-C7 -54°, 0.7
3: C1-S2-C3-C4 18°; C4-C5-C6-C7 -152°, 8.0

CC(=O)Nc1nc([N+](=O)[O-])ccc1Br

1: C1-C2-N4-C5 -1°; C2-N4-C5-N6 0°; N6-C7-N8-O9 0°, 0.0
2: C1-C2-N4-C5 169°; C2-N4-C5-N6 -121°; N6-C7-N8-O9 177°, 13.2
3: C1-C2-N4-C5 -177°; C2-N4-C5-N6 36°; N6-C7-N8-O9 7°, 20.1